# Cu10 clusters (from a machine-learned potential, ±0.5 kcal/mol), calculated

| isomer | shape | relative energy (kcal/mol) |
| --- | --- | --- |
| A | long | 0 |
| B | compact | 4 |
| C | compact | 5 |
| D | compact | 6 |
| E | compact | 7 |
| F | compact | 8 |
| G | long | 9 |

Isomer A (Å):
atom,x,y,z
Cu,-1.547,-0.207,-1.838
Cu,-0.993,0.588,2.952
Cu,0.135,1.206,-0.899
Cu,0.130,-1.250,-0.491
Cu,-0.557,-1.569,1.839
Cu,0.821,0.306,1.294
Cu,-1.562,0.194,0.577
Cu,-0.545,2.266,1.201
Cu,2.172,-0.030,-0.721
Cu,0.754,-0.358,-2.712

Isomer B (Å):
Cu (-1.04, -1.20, -0.30); Cu (0.61, 1.41, 0.45); Cu (1.18, -2.08, -0.68); Cu (-1.39, 1.12, -0.89); Cu (0.58, 0.04, -1.66); Cu (-1.34, 0.43, 1.48); Cu (2.42, -0.03, -0.09); Cu (0.69, -0.87, 1.37); Cu (2.24, 0.76, 2.19); Cu (-1.62, -0.63, -2.54)

Isomer C (Å):
10
Cu10
Cu      0.024      1.553      1.344
Cu      2.354      0.701      0.791
Cu      1.863     -1.369     -0.457
Cu     -3.023     -1.528     -0.897
Cu     -1.699      0.008      0.480
Cu      0.435     -0.803      1.354
Cu      0.652     -0.849     -2.573
Cu     -0.575     -1.797     -0.641
Cu      0.457      0.571     -0.718
Cu     -1.561     -0.005     -1.971

* * *

# Ge12 clusters (±0.05 eV)

| isomer | shape | relative energy (eV) |
| --- | --- | --- |
| A | long | 0.0 |
| B | compact | 0.4 |
| C | compact | 0.4 |
| D | compact | 0.5 |
| E | compact | 0.5 |

Isomer A (Å):
Ge 0.773 2.515 -2.003
Ge -1.839 2.441 -0.420
Ge 1.590 -0.023 -1.634
Ge 2.538 0.555 0.818
Ge 0.669 -1.316 0.592
Ge -0.589 -1.786 -1.497
Ge -1.629 2.728 -3.009
Ge 1.908 -1.203 2.647
Ge -1.785 -0.117 0.411
Ge -1.034 0.574 -2.129
Ge -0.075 0.480 2.401
Ge 0.468 1.915 0.415

Isomer B (Å):
12
Ge12
Ge      1.073      0.134     -2.328
Ge     -0.242     -2.085     -2.250
Ge     -0.711      0.403      3.356
Ge     -1.401      0.532      0.845
Ge      1.901     -1.730     -0.563
Ge     -0.924     -1.884      0.098
Ge      0.191      2.136     -0.972
Ge      0.830     -0.755      1.604
Ge      2.363      0.877     -0.228
Ge     -1.693     -1.794      2.524
Ge     -1.557      0.276     -1.745
Ge      0.729      1.906      1.665

Isomer C (Å):
atom,x,y,z
Ge,0.281,-0.505,-1.764
Ge,-1.907,-1.695,-1.906
Ge,1.509,1.316,-0.181
Ge,-2.374,0.681,-0.891
Ge,-1.063,-1.544,0.515
Ge,-2.758,1.405,-3.379
Ge,1.474,-1.365,0.266
Ge,-4.063,-0.434,-2.508
Ge,-0.906,2.342,0.450
Ge,0.243,0.382,1.922
Ge,-0.293,1.983,-2.101
Ge,-2.354,0.425,1.652

* * *

# Ge3 clusters (±0.05 eV)

isomer  shape  neighbours per atom  mean bond (Å)  relative energy (eV)
A       flat   1.3                  2.29           0.0
B       flat   2.0                  2.43           0.1

Isomer A (Å):
Ge (-0.32, 3.73, 1.84); Ge (-1.43, 3.86, 4.61); Ge (0.28, 2.62, 3.75)

Isomer B (Å):
Ge -0.396 0.467 1.193
Ge 1.668 0.459 -0.087
Ge -0.433 -0.092 -1.170

* * *

# Se6 clusters (±0.5 kcal/mol)

isomer  shape      relative energy (kcal/mol)
A       flattened  0
B       compact    10
C       round      14
D       compact    22
E       flattened  26

Isomer A (Å):
6
Se6
Se     -0.882      1.340     -0.034
Se     -0.595     -2.246      0.111
Se     -2.229      1.306      1.868
Se     -3.490     -0.618      1.493
Se      0.668     -0.323      0.483
Se     -1.938     -2.277      2.016

Isomer B (Å):
6
Se6
Se     -2.359      1.232      0.446
Se      1.103      1.081      1.329
Se     -1.306     -0.488     -0.778
Se     -0.817     -1.963      0.917
Se      1.368     -1.258      1.470
Se     -0.950      1.324      2.338

Isomer C (Å):
6
Se6
Se      2.164     -0.002      0.836
Se     -0.295     -1.562      0.648
Se      1.029     -0.634     -1.799
Se     -1.464      0.249      0.704
Se      1.015      1.822      0.888
Se     -0.127      1.186     -1.725

* * *

# Si6 clusters (±0.05 eV)

isomer  shape      neighbours per atom  mean bond (Å)  relative energy (eV)
A       compact    3.7                  2.44           0.0
B       round      4.0                  2.45           0.7
C       flat       3.0                  2.35           1.7
D       flattened  3.0                  2.36           1.9

Isomer A (Å):
Si 1.332 -0.676 0.362
Si -0.555 0.272 -0.723
Si 1.691 1.452 -0.627
Si 3.122 -0.803 -1.138
Si 0.495 -2.156 -1.247
Si 1.182 -0.172 -2.281

Isomer B (Å):
Si 0.559 1.813 0.462
Si -0.201 -1.796 -0.076
Si 0.336 0.218 -1.445
Si 0.020 -0.204 1.833
Si -1.439 0.367 0.085
Si 1.796 -0.347 0.304

Isomer C (Å):
atom,x,y,z
Si,-0.533,-1.863,-0.337
Si,-1.297,-1.602,-2.405
Si,1.037,-0.282,0.489
Si,-0.136,0.216,-1.534
Si,1.857,-0.590,2.529
Si,0.010,-1.898,1.990

* * *

# Si8 clusters (from a machine-learned potential, ±0.5 kcal/mol)

isomer,shape,relative energy (kcal/mol)
A,compact,0
B,round,8
C,compact,10
D,compact,11
E,compact,13
F,compact,15

Isomer A (Å):
Si -0.552 -4.007 -1.184
Si -0.311 -0.298 -0.217
Si 0.442 -0.136 -2.568
Si 1.042 -2.182 -0.813
Si -0.944 -2.069 -2.284
Si -0.696 1.640 -1.318
Si -2.294 -0.182 -1.692
Si -1.690 -2.233 0.070

Isomer B (Å):
Si (2.95, -2.84, 2.74); Si (1.67, -3.85, 1.04); Si (0.24, -2.53, -0.28); Si (-0.82, -1.46, 3.38); Si (0.86, -3.03, 3.82); Si (0.77, -5.15, 2.79); Si (-0.79, -3.22, 1.77); Si (0.91, -1.42, 1.73)

Isomer C (Å):
Si -1.473 0.965 -0.607
Si 1.913 0.767 -0.020
Si 0.968 0.202 -2.272
Si -0.003 -1.005 -0.351
Si -0.094 0.770 1.416
Si 0.376 2.318 -1.173
Si 1.407 -1.275 1.437
Si 2.485 -1.281 -0.879